Geometry of N#Cc1ncnc(Cl)c1C(=O)[C@]12N[C@H]1CCCC[C@H]2OC(F)(F)F, C14H12ClF3N4O2, calculated (isolated molecules, Å, at the energy minimum):

36
C14H12ClF3N4O2
N 2.3492 2.2649 2.0415
C 2.7986 1.6796 1.1503
C 3.2682 0.9194 0.0156
N 4.3684 1.3631 -0.6046
C 4.7540 0.6474 -1.6518
N 4.1685 -0.4554 -2.1338
C 3.0880 -0.8621 -1.5021
Cl 2.3269 -2.2911 -2.0631
C 2.5584 -0.2019 -0.3905
C 1.3614 -0.7166 0.3644
O 1.5204 -1.3805 1.3634
C 0.0155 -0.3522 -0.1590
N 0.0266 0.0563 -1.5734
C -0.2032 1.0745 -0.5577
C -1.5435 1.7299 -0.3423
C -1.8837 1.8640 1.1424
C -2.4908 0.5957 1.7362
C -1.5861 -0.6329 1.7986
C -1.0984 -1.1804 0.4651
O -2.2175 -1.2703 -0.4476
C -2.4060 -2.4751 -1.0033
F -2.6614 -3.4222 -0.0985
F -1.3407 -2.8866 -1.7021
F -3.4358 -2.3926 -1.8260
H 5.6384 0.9851 -2.1726
H -0.8597 -0.2196 -1.9862
H 0.6393 1.7459 -0.4351
H -1.5076 2.7133 -0.8124
H -2.3258 1.1617 -0.8474
H -2.6032 2.6739 1.2691
H -0.9877 2.1532 1.6994
H -3.3943 0.3442 1.1770
H -2.8099 0.8083 2.7576
H -2.1271 -1.4350 2.3033
H -0.6980 -0.4243 2.3984
H -0.7015 -2.1816 0.6272

Rotational constants (GHz): 0.351, 0.184, 0.140